# Computed conformers (gas phase, atoms numbered as in the SMILES, hydrogens last, machine-learned potential, ±0.1 kcal/mol)

## O=C(O)OC(=O)[C@@H](O)Sc1nnon1

conformer,shape,relative energy (kcal/mol)
1,O1-C2-O3-H15 -179°; O1-C2-O4-C5 -179°; C2-O4-C5-O6 -3°; O4-C5-C7-O8 149°; C5-C7-O8-H17 60°; hydrogen bond O3-H···O6 1.69 Å; hydrogen bond O8-H···N11 2.10 Å,0.00
2,O1-C2-O3-H15 -1°; O1-C2-O4-C5 -28°; C2-O4-C5-O6 -31°; O4-C5-C7-O8 155°; C5-C7-O8-H17 53°; hydrogen bond O8-H···N11 2.18 Å,1.02
3,O1-C2-O3-H15 -1°; O1-C2-O4-C5 -14°; C2-O4-C5-O6 154°; O4-C5-C7-O8 -177°; C5-C7-O8-H17 42°; hydrogen bond O8-H···N14 2.29 Å,1.67
4,O1-C2-O3-H15 0°; O1-C2-O4-C5 22°; C2-O4-C5-O6 -141°; O4-C5-C7-O8 31°; C5-C7-O8-H17 62°; hydrogen bond O8-H···N11 2.14 Å,2.77
5,O1-C2-O3-H15 -4°; O1-C2-O4-C5 108°; C2-O4-C5-O6 -5°; O4-C5-C7-O8 160°; C5-C7-O8-H17 33°,3.25

## O=C(O)OC(=O)n1cnnn1

conformer,shape,relative energy (kcal/mol)
1,O1-C2-O3-H12 180°; O1-C2-O4-C5 -180°; C2-O4-C5-O6 0°; O4-C5-N7-C8 0°; hydrogen bond O3-H···O6 1.70 Å,0.00
2,O1-C2-O3-H12 1°; O1-C2-O4-C5 -12°; C2-O4-C5-O6 119°; O4-C5-N7-C8 177°,0.25
3,O1-C2-O3-H12 -3°; O1-C2-O4-C5 105°; C2-O4-C5-O6 -4°; O4-C5-N7-C8 178°,1.20
4,O1-C2-O3-H12 0°; O1-C2-O4-C5 0°; C2-O4-C5-O6 0°; O4-C5-N7-C8 180°,1.27
5,O1-C2-O3-H12 177°; O1-C2-O4-C5 -12°; C2-O4-C5-O6 118°; O4-C5-N7-C8 176°,1.95

## O=C(O)O[C@@H](Cc1nnsn1)C(F)F

conformer,shape,relative energy (kcal/mol)
1,O1-C2-O3-H15 0°; O1-C2-O4-C5 5°; C2-O4-C5-C6 158°; O4-C5-C6-C7 -62°; C5-C6-C7-N8 -42°,0.00
2,O1-C2-O3-H15 -180°; O1-C2-O4-C5 3°; C2-O4-C5-C6 158°; O4-C5-C6-C7 -64°; C5-C6-C7-N8 127°,1.27
3,O1-C2-O3-H15 0°; O1-C2-O4-C5 2°; C2-O4-C5-C6 158°; O4-C5-C6-C7 -169°; C5-C6-C7-N8 -127°,1.49
4,O1-C2-O3-H15 -1°; O1-C2-O4-C5 3°; C2-O4-C5-C6 71°; O4-C5-C6-C7 44°; C5-C6-C7-N8 112°,1.84
5,O1-C2-O3-H15 0°; O1-C2-O4-C5 -1°; C2-O4-C5-C6 86°; O4-C5-C6-C7 -178°; C5-C6-C7-N8 -106°,2.51

## O=C(O)O[C@@H](NOC(F)F)c1cncs1

conformer,shape,relative energy (kcal/mol)
1,O1-C2-O3-H16 -1°; O1-C2-O4-C5 -2°; C2-O4-C5-N6 68°; O4-C5-N6-O7 56°; C5-N6-O7-C8 133°; hydrogen bond N6-H···O1 2.27 Å,0.00
2,O1-C2-O3-H16 -1°; O1-C2-O4-C5 -2°; C2-O4-C5-N6 68°; O4-C5-N6-O7 53°; C5-N6-O7-C8 137°; hydrogen bond N6-H···O1 2.29 Å,0.25
3,O1-C2-O3-H16 0°; O1-C2-O4-C5 6°; C2-O4-C5-N6 110°; O4-C5-N6-O7 -60°; C5-N6-O7-C8 -134°,1.13
4,O1-C2-O3-H16 0°; O1-C2-O4-C5 -1°; C2-O4-C5-N6 151°; O4-C5-N6-O7 -60°; C5-N6-O7-C8 -120°,1.31
5,O1-C2-O3-H16 -179°; O1-C2-O4-C5 0°; C2-O4-C5-N6 155°; O4-C5-N6-O7 -78°; C5-N6-O7-C8 132°,2.61

## O=C(O)O[C@@H](Sc1cnc(B(O)O)cn1)c1cn[nH]n1

conformer,shape,relative energy (kcal/mol)
1,O1-C2-O3-H21 0°; O1-C2-O4-C5 6°; C2-O4-C5-S6 142°; O4-C5-S6-C7 -71°; C5-S6-C7-C8 177°; hydrogen bond O13-H···N9 2.29 Å,0.00
2,O1-C2-O3-H21 0°; O1-C2-O4-C5 2°; C2-O4-C5-S6 78°; O4-C5-S6-C7 -108°; C5-S6-C7-C8 152°; hydrogen bond O12-H···N9 2.28 Å,1.34
3,O1-C2-O3-H21 0°; O1-C2-O4-C5 6°; C2-O4-C5-S6 76°; O4-C5-S6-C7 74°; C5-S6-C7-C8 95°; hydrogen bond O13-H···N9 2.27 Å,3.80
4,O1-C2-O3-H21 -178°; O1-C2-O4-C5 8°; C2-O4-C5-S6 141°; O4-C5-S6-C7 -72°; C5-S6-C7-C8 -180°,8.65
5,O1-C2-O3-H21 179°; O1-C2-O4-C5 -5°; C2-O4-C5-S6 160°; O4-C5-S6-C7 72°; C5-S6-C7-C8 91°,12.35

## O=C(O)O[C@@H](c1cnncc1CO)[C@H]1CO1

conformer,shape,relative energy (kcal/mol)
1,O1-C2-O3-H17 0°; O1-C2-O4-C5 2°; C2-O4-C5-C6 76°; O4-C5-C6-C7 41°; C10-C11-C12-O13 137°; hydrogen bond O13-H···O16 2.02 Å,0.00
2,O1-C2-O3-H17 0°; O1-C2-O4-C5 1°; C2-O4-C5-C6 80°; O4-C5-C6-C7 46°; C10-C11-C12-O13 121°,1.14
3,O1-C2-O3-H17 0°; O1-C2-O4-C5 -1°; C2-O4-C5-C6 156°; O4-C5-C6-C7 32°; C10-C11-C12-O13 -117°,1.42
4,O1-C2-O3-H17 0°; O1-C2-O4-C5 -2°; C2-O4-C5-C6 150°; O4-C5-C6-C7 31°; C10-C11-C12-O13 -7°,2.24
5,O1-C2-O3-H17 0°; O1-C2-O4-C5 4°; C2-O4-C5-C6 91°; O4-C5-C6-C7 -129°; C10-C11-C12-O13 92°,2.75